Bonds broken and formed (calculated, isolated molecules, 298.15 K, bond dissociation enthalpies in kJ/mol, ±2 kJ/mol)

C=CC=CC(C)C + BrBr → CC(C)Br + C=CC=CBr: ΔH -27 kJ/mol
  broken: C-C in C=CC=CC(C)C 419, Br-Br in BrBr 192
  formed: C-Br in CC(C)Br 298, C-Br in C=CC=CBr 340

O=[N+]([O-])N1CCCO1 + [H][H] → C1CNOC1 + O=[NH+][O-]: ΔH -56 kJ/mol
  broken: N-N in O=[N+]([O-])N1CCCO1 126, H-H in [H][H] 435
  formed: N-H in C1CNOC1 323, N-H in O=[NH+][O-] 294